## Reaction enthalpies from bond strengths, computed (gas phase, 298.15 K, bond dissociation enthalpies in kcal/mol, ±0.5 kcal/mol)

C=CC=CCC(C)=O + hydrogen chloride (Cl) → CC(=O)CCl + 1,3-butadiene (C=CC=C)
Broken: C-C in C=CC=CCC(C)=O 95.7, Cl-H in hydrogen chloride (Cl) 103.0
Formed: C-Cl in CC(=O)CCl 76.2, C-H in 1,3-butadiene (C=CC=C) 111.8
ΔH = 198.7 - 188.0 = 10.7 kcal/mol

COc1ccc2ccc(S(C)(=O)=O)cc2n1 + chlorine (ClCl) → COc1ccc2ccc(S(=O)(=O)CCl)cc2n1 + hydrogen chloride (Cl)
Broken: C-H in COc1ccc2ccc(S(C)(=O)=O)cc2n1 104.3, Cl-Cl in chlorine (ClCl) 57.8
Formed: C-Cl in COc1ccc2ccc(S(=O)(=O)CCl)cc2n1 82.2, H-Cl in hydrogen chloride (Cl) 103.0
ΔH = 162.1 - 185.2 = -23.1 kcal/mol

OCPCCl + hydrogen chloride (Cl) → OCPCl + chloromethane (CCl)
Broken: P-C in OCPCCl 70.9, Cl-H in hydrogen chloride (Cl) 103.0
Formed: P-Cl in OCPCl 83.8, C-H in chloromethane (CCl) 99.1
ΔH = 173.9 - 182.9 = -9.0 kcal/mol